Enthalpies of homolysis, calculated (gas phase, 298.15 K, ±0.5 kcal/mol)

CC(=O)CCCCC(F)(F)F

bond: radicals formed | enthalpy of homolysis (kcal/mol)
C-C: acetyl radical, C[C]=O + [CH2]CCCC(F)(F)F | 83.8
C-C: [CH2]C(C)=O + [CH2]CCC(F)(F)F | 84.3
C-C: methyl radical, [CH3] + O=[C]CCCCC(F)(F)F | 85.0
C-C: [CH2]CC(C)=O + [CH2]CC(F)(F)F | 90.3
C-H: CC(=O)[CH]CCCC(F)(F)F + hydrogen atom, [H] | 92.4
C-C: [CH2]CCC(C)=O + [CH2]C(F)(F)F | 93.2
C-H: [CH2]C(=O)CCCCC(F)(F)F + hydrogen atom, [H] | 97.6
C-H: CC(=O)CC[CH]CC(F)(F)F + hydrogen atom, [H] | 98.8
C-H: CC(=O)C[CH]CCC(F)(F)F + hydrogen atom, [H] | 99.8
C-C: [CH2]CCCC(C)=O + F[C](F)F | 101.8
C-H: CC(=O)CCC[CH]C(F)(F)F + hydrogen atom, [H] | 102.2
C-F: CC(=O)CCCC[C](F)F + fluorine atom, [F] | 127.9

CC(=O)CCCCNC(C)=O

C-C: [CH2]CCC(C)=O + [CH2]NC(C)=O | 84.9
C-C: methyl radical, [CH3] + CC(=O)NCCCC[C]=O | 85.0
C-C: acetyl radical, C[C]=O + [CH2]CCCNC(C)=O | 85.3
C-C: [CH2]C(C)=O + [CH2]CCNC(C)=O | 85.5
C-C: CC(=O)CCCCN[C]=O + methyl radical, [CH3] | 87.4
C-C: [CH2]CC(C)=O + [CH2]CNC(C)=O | 91.5
C-H: CC(=O)[CH]CCCNC(C)=O + hydrogen atom, [H] | 92.1
C-H: CC(=O)CCC[CH]NC(C)=O + hydrogen atom, [H] | 92.3
C-H: [CH2]C(=O)CCCCNC(C)=O + hydrogen atom, [H] | 96.1
C-N: CC(=O)CCCC[NH] + acetyl radical, C[C]=O | 96.8
C-N: [CH2]CCCC(C)=O + CC([NH])=O | 97.2
C-H: CC(=O)C[CH]CCNC(C)=O + hydrogen atom, [H] | 97.7
C-H: CC(=O)CC[CH]CNC(C)=O + hydrogen atom, [H] | 98.0
C-H: [CH2]C(=O)NCCCCC(C)=O + hydrogen atom, [H] | 98.3
N-H: CC(=O)CCCC[N]C(C)=O + hydrogen atom, [H] | 108.0